## Bond strengths of O=C(O)CCSCCO (computed, isolated molecules, 298.15 K, ±2 kJ/mol)

bond: radicals formed | bond dissociation enthalpy (kJ/mol)
C-S: [CH2]CC(=O)O + OCC[S] | 306
C-S: O=C(O)CC[S] + [CH2]CO | 314
C-C: [CH2]C(=O)O + [CH2]SCCO | 327
C-C: [CH2]SCCC(=O)O + [CH2]O | 336
C-C: O=[C]O + [CH2]CSCCO | 382
C-H: O=C(O)CCS[CH]CO + [H] | 389
C-H: O=C(O)C[CH]SCCO + [H] | 389
C-H: O=C(O)[CH]CSCCO + [H] | 391
C-H: O=C(O)CCSC[CH]O + [H] | 392
C-O: [CH2]CSCCC(=O)O + [OH] | 396
O-H: [O]CCSCCC(=O)O + [H] | 443
O-H: [O]C(=O)CCSCCO + [H] | 459
C-O: O=[C]CCSCCO + [OH] | 459